Conformers, calculated (isolated molecules, atoms numbered as in the SMILES, hydrogens last, ±0.1 kcal/mol)

C/N=C(/N)Cc1ccc(C#N)cc1:

| conformer | shape | ΔE (kcal/mol) |
| --- | --- | --- |
| 1 | N2-C3-N4-H17 -14°; N2-C3-C5-C6 -71°; C3-C5-C6-C7 142° | 0.00 |
| 2 | N2-C3-N4-H17 148°; N2-C3-C5-C6 74°; C3-C5-C6-C7 -142° | 0.03 |
| 3 | N2-C3-N4-H17 -15°; N2-C3-C5-C6 117°; C3-C5-C6-C7 -56° | 0.30 |
| 4 | N2-C3-N4-H17 -148°; N2-C3-C5-C6 127°; C3-C5-C6-C7 -61° | 0.33 |

C/N=C(\N)Cc1ccc(C#N)cc1:

| conformer | shape | ΔE (kcal/mol) |
| --- | --- | --- |
| 1 | N2-C3-N4-H17 -20°; N2-C3-C5-C6 115°; C3-C5-C6-C7 -61° | 0.00 |
| 2 | N2-C3-N4-H17 165°; N2-C3-C5-C6 105°; C3-C5-C6-C7 123° | 0.63 |

C#Cc1cccc(C(=O)NCCl)c1:

| conformer | shape | ΔE (kcal/mol) |
| --- | --- | --- |
| 1 | C6-C7-C8-O9 24°; C7-C8-N10-C11 -171°; C8-N10-C11-Cl12 93° | 0.00 |
| 2 | C6-C7-C8-O9 152°; C7-C8-N10-C11 171°; C8-N10-C11-Cl12 -95° | 0.28 |
| 3 | C6-C7-C8-O9 42°; C7-C8-N10-C11 35°; C8-N10-C11-Cl12 72° | 3.14 |
| 4 | C6-C7-C8-O9 41°; C7-C8-N10-C11 10°; C8-N10-C11-Cl12 -105° | 3.18 |
| 5 | C6-C7-C8-O9 134°; C7-C8-N10-C11 -10°; C8-N10-C11-Cl12 105° | 3.22 |

C1CC[C@@H]2CC[C@@]23CCC[C@H]3C1:

| conformer | shape | ΔE (kcal/mol) |
| --- | --- | --- |
| 1 | differs in other angles | 0.00 |
| 2 | differs in other angles | 2.31 |
| 3 | differs in other angles | 3.03 |
| 4 | differs in other angles | 3.30 |

C1CC[C@@H]2CC[C@]23CCC[C@H]3C1:

| conformer | shape | ΔE (kcal/mol) |
| --- | --- | --- |
| 1 | differs in other angles | 0.00 |
| 2 | differs in other angles | 1.20 |

C#CC[SiH2]NC(C)=O:

| conformer | shape | ΔE (kcal/mol) |
| --- | --- | --- |
| 1 | C2-C3-Si4-N5 59°; C3-Si4-N5-C6 62°; Si4-N5-C6-C7 -177° | 0.00 |
| 2 | C2-C3-Si4-N5 173°; C3-Si4-N5-C6 62°; Si4-N5-C6-C7 179° | 0.60 |
| 3 | C2-C3-Si4-N5 47°; C3-Si4-N5-C6 177°; Si4-N5-C6-C7 176° | 1.04 |
| 4 | C2-C3-Si4-N5 -62°; C3-Si4-N5-C6 89°; Si4-N5-C6-C7 5° | 3.13 |
| 5 | C2-C3-Si4-N5 -180°; C3-Si4-N5-C6 -77°; Si4-N5-C6-C7 -2° | 3.28 |